**Computed isomers (isolated molecules, 298.15 K)**

**C4H3Cl2N3O2 (±0.9 kJ/mol)**

| isomer | relative enthalpy (kJ/mol) |
| --- | --- |
| Nc1c(Cl)noc1/C(Cl)=N/O | 0 |
| Nc1c(Cl)noc1/C(Cl)=N\O | 15 |

**C15H17NO (±3 kJ/mol)**

| isomer | relative enthalpy (kJ/mol) |
| --- | --- |
| COc1ccc(C[C@@H](N)c2ccccc2)cc1 | 0 |
| Nc1ccc([C@@H]2CC[C@H](c3ccco3)C2)cc1 | 5 |
| NC[C@@H](COc1ccccc1)c1ccccc1 | 7 |
| CN(C)COc1cccc(-c2ccccc2)c1 | 25 |
| CN(C)c1c(CO)cccc1-c1ccccc1 | 26 |
| CC(C)(C)[C@@H](C=O)/C=C/c1ccc(C#N)cc1 | 39 |